Relaxed molecules, calculated positions (Å). Atoms in the order of the SMILES, hydrogens last

atom x y z
O1 -0.114 -1.334 -1.291
C2 0.060 0.051 -1.473
C3 0.721 0.642 -0.270
C4 1.022 -0.084 0.796
O5 1.623 0.530 1.885
C6 1.901 -0.280 2.923
F7 0.806 -0.854 3.424
F8 2.465 0.447 3.866
F9 2.736 -1.265 2.587
C10 -1.273 0.726 -1.726
C11 -2.493 0.235 -1.102
O12 -2.194 -0.062 -2.481
H13 -0.758 -1.609 -1.953
H14 0.692 0.237 -2.351
H15 0.950 1.699 -0.285
H16 0.836 -1.143 0.877
H17 -1.219 1.767 -2.026
H18 -2.434 -0.614 -0.436
H19 -3.326 0.911 -0.962

Bonds of each atom but hydrogen, with their lengths:
O1: C2 1.408, H13 0.964
C2: O1 1.408, C3 1.494, C10 1.515, H14 1.098
C3: C2 1.494, C4 1.324, H15 1.082
C4: C3 1.324, O5 1.387, H16 1.078
O5: C4 1.387, C6 1.346
C6: O5 1.346, F7 1.334, F8 1.318, F9 1.334
F7: C6 1.334
F8: C6 1.318
F9: C6 1.334
C10: C2 1.515, C11 1.456, O12 1.428, H17 1.085
C11: C10 1.456, O12 1.442, H18 1.081, H19 1.082
O12: C10 1.428, C11 1.442

Double bond: C3=C4

C2 [C@H]: H14, C3, C10 anticlockwise seen from O1
C3=C4 E: C2 and O5 on opposite sides

SMILES: O[C@H](/C=C/OC(F)(F)F)[C@@H]1CO1

atom x y z
O1 -0.810 -0.462 -2.681
C2 -0.088 -0.477 -1.727
N3 1.263 -0.284 -1.565
C4 1.249 -0.364 -0.132
Cl5 2.242 -1.682 0.554
C6 -0.266 -0.656 -0.204
C7 -1.183 0.329 0.449
C8 -0.874 0.921 1.747
O9 -0.696 1.668 0.536
H10 1.993 -0.022 -2.208
H11 1.536 0.547 0.382
H12 -0.515 -1.679 0.071
H13 -2.222 0.253 0.147
H14 0.045 0.641 2.250
H15 -1.678 1.266 2.382

Bonds of each atom but hydrogen, with their lengths:
O1: C2 1.197
C2: O1 1.197, N3 1.374, C6 1.544
N3: C2 1.374, C4 1.435, H10 1.007
C4: N3 1.435, Cl5 1.787, C6 1.545, H11 1.085
Cl5: C4 1.787
C6: C2 1.544, C4 1.545, C7 1.496, H12 1.088
C7: C6 1.496, C8 1.460, O9 1.427, H13 1.085
C8: C7 1.460, O9 1.434, H14 1.084, H15 1.081
O9: C7 1.427, C8 1.434

Double bond: O1=C2

C4 [C@H]: H11, Cl5, C6 anticlockwise seen from N3

SMILES: O=C1N[C@H](Cl)[C@H]1[C@H]1CO1

atom x y z
C1 0.467 2.116 0.100
N2 0.750 0.741 -0.285
C3 -0.100 -0.137 0.036
C4 -1.380 0.058 0.814
O5 -2.283 -1.014 0.705
O6 0.085 -1.438 -0.273
C7 1.284 -1.737 -0.986
H8 1.334 2.728 -0.128
H9 0.253 2.217 1.167
H10 -0.383 2.517 -0.456
H11 -1.876 0.958 0.455
H12 -1.106 0.235 1.861
H13 -1.770 -1.792 0.470
H14 1.268 -2.809 -1.144
H15 1.302 -1.204 -1.933
H16 2.153 -1.440 -0.403

Bonds of each atom but hydrogen, with their lengths:
C1: N2 1.456, H8 1.085, H9 1.093, H10 1.092
N2: C1 1.456, C3 1.263
C3: N2 1.263, C4 1.511, O6 1.350
C4: C3 1.511, O5 1.406, H11 1.089, H12 1.097
O5: C4 1.406, H13 0.961
O6: C3 1.350, C7 1.427
C7: O6 1.427, H14 1.084, H15 1.087, H16 1.088

Double bond: N2=C3

N2=C3 E: C1 and O6 on opposite sides

SMILES: C/N=C(\CO)OC